Calculated heats of reaction (gas phase, 298.15 K, from a machine-learned potential, ±0.6 kcal/mol):

{"reaction": "C=CC=NN(C)C + methane, C -> ethylene, C=C + CC=NN(C)C", "type": "exchange of groups with methane", "reaction_enthalpy_kcal_per_mol": 10.9}
{"reaction": "C=CC=NN(C)C + water, O -> CN(C)N=CCCO", "type": "addition of water to the C=C bond", "reaction_enthalpy_kcal_per_mol": -4.8}
{"reaction": "CC(CN(C)C)C(N)=O + chlorine, ClCl -> CN(C)CC(C)(Cl)C(N)=O + hydrogen chloride, Cl", "type": "chlorination of a saturated carbon", "reaction_enthalpy_kcal_per_mol": -28.7}
{"reaction": "CC(CN(C)C)C(N)=O + methane, C -> CC(C)C(N)=O + trimethylamine, CN(C)C", "type": "exchange of groups with methane", "reaction_enthalpy_kcal_per_mol": 6.3}
{"reaction": "CC(=O)c1c(F)nc(P(C)C)nc1CCO + hydrogen cyanide, C#N -> CP(C)c1nc(F)c(C(C)(O)C#N)c(CCO)n1", "type": "addition of hydrogen cyanide to the carbonyl group", "reaction_enthalpy_kcal_per_mol": -4.8}
{"reaction": "CC(=O)c1c(F)nc(P(C)C)nc1CCO + methane, C -> ethane, CC + CP(C)c1nc(F)c(C=O)c(CCO)n1", "type": "exchange of groups with methane", "reaction_enthalpy_kcal_per_mol": 8.2}